Bond dissociation enthalpy by substituent, calculated (isolated molecules, 298.15 K, from a machine-learned potential, ±1.9 kJ/mol):

| substituent | molecule | product | bond dissociation enthalpy (kJ/mol) |
| --- | --- | --- | --- |
| hydroxy | CC(=O)N1CCN(O)CC1 | CC(=O)N1[CH]CN(O)CC1 + [H] | 389 |
| aminomethyl | CC(=O)N1CCN(CN)CC1 | CC(=O)N1[CH]CN(CN)CC1 + [H] | 389 |
| hydroxymethyl | CC(=O)N1CCN(CO)CC1 | CC(=O)N1[CH]CN(CO)CC1 + [H] | 390 |
| methyl | CC(=O)N1CCN(C)CC1 | CC(=O)N1[CH]CN(C)CC1 + [H] | 395 |
| carboxy | CC(=O)N1CCN(C(=O)O)CC1 | CC(=O)N1[CH]CN(C(=O)O)CC1 + [H] | 398 |

| substituent | molecule | product | bond dissociation enthalpy (kJ/mol) |
| --- | --- | --- | --- |
| acetamido | CNCNC(C)=O | C[NH] + [CH2]NC(C)=O | 329 |
| ethyl | CCCNC | [CH2]CC + C[NH] | 344 |
| tert-butyl | CNCC(C)(C)C | C[NH] + [CH2]C(C)(C)C | 347 |
| hydroxymethyl | CNCCO | C[NH] + [CH2]CO | 355 |
| nitro | CNC[N+](=O)[O-] | C[NH] + [CH2][N+](=O)[O-] | 367 |

| substituent | molecule | product | bond dissociation enthalpy (kJ/mol) |
| --- | --- | --- | --- |
| fluoro | CC(=O)CC(N)(O)CF | CC(=O)C[C](O)CF + [NH2] | 362 |
| methoxymethyl | COCCC(N)(O)CC(C)=O | COCC[C](O)CC(C)=O + [NH2] | 365 |
| chloromethyl | CC(=O)CC(N)(O)CCCl | CC(=O)C[C](O)CCCl + [NH2] | 366 |
| cyano | CC(=O)CC(N)(O)CC#N | CC(=O)C[C](O)CC#N + [NH2] | 368 |
| H | CC(=O)CC(C)(N)O | C[C](O)CC(C)=O + [NH2] | 368 |